Electron affinities of radicals, calculated (gas phase, 298.15 K, from a machine-learned potential, ±2 kJ/mol)

radical	anion	electron affinity (kJ/mol)
[CH2]C(=O)CCC(C)C(C)=O	[CH2-]C(=O)CCC(C)C(C)=O	213.9
CC(=O)[CH]CC(C)C(C)=O	CC(=O)[CH-]CC(C)C(C)=O	200.0
C[C](CCC(C)=O)C(C)=O	CC(=O)CC[C-](C)C(C)=O	166.1
[CH2]C(=O)C(C)CCC(C)=O	[CH2-]C(=O)C(C)CCC(C)=O	199.8
[CH2]C(=O)CCC(C)C(C)C	[CH2-]C(=O)CCC(C)C(C)C	182.3
CC(=O)[CH]CC(C)C(C)C	CC(=O)[CH-]CC(C)C(C)C	168.8
[CH2]C(=O)CCC(C)C(N)=O	[CH2-]C(=O)CCC(C)C(N)=O	246.6
CC(=O)[CH]CC(C)C(N)=O	CC(=O)[CH-]CC(C)C(N)=O	238.0
C[C](CCC(C)=O)C(N)=O	CC(=O)CC[C-](C)C(N)=O	142.6
CC(=O)CCC(C)C([NH])=O	CC(=O)CCC(C)C([NH-])=O	306.1
[CH2]C(=O)CCC(C)C1CC1	[CH2-]C(=O)CCC(C)C1CC1	188.9
CC(=O)[CH]CC(C)C1CC1	CC(=O)[CH-]CC(C)C1CC1	170.1
[CH2]C(=O)CCC(C)CO	[CH2-]C(=O)CCC(C)CO	227.4
CC(=O)[CH]CC(C)CO	CC(=O)[CH-]CC(C)CO	216.8
CC(=O)CCC(C)C[O]	CC(=O)CCC(C)C[O-]	217.3
CC(=O)CCC(C)OS([O])(=O)=O	CC(=O)CCC(C)OS(=O)(=O)[O-]	477.7
[CH2]C(=O)CCC(C)S	[CH2-]C(=O)CCC(C)S	193.3
CC(=O)[CH]CC(C)S	CC(=O)[CH-]CC(C)S	192.9
CC(=O)CCC(C)[S]	CC(=O)CCC(C)[S-]	231.7
[CH2]C(=O)CCC(C)[N+](=O)[O-]	[CH2-]C(=O)CCC(C)[N+](=O)[O-]	217.8
CC(=O)[CH]CC(C)[N+](=O)[O-]	CC(=O)[CH-]CC(C)[N+](=O)[O-]	220.4
[CH2]C(=O)NC(C)CCBr	[CH2-]C(=O)NC(C)CCBr	178.5
CC(=O)[N]C(C)CCBr	CC(=O)[N-]C(C)CCBr	292.4
[CH2]C(=O)NC(C)CCC(F)(F)F	[CH2-]C(=O)NC(C)CCC(F)(F)F	179.5
CC(=O)[N]C(C)CCC(F)(F)F	CC(=O)[N-]C(C)CCC(F)(F)F	292.6
[CH2]C(=O)NC(C)CCC1CC1	[CH2-]C(=O)NC(C)CCC1CC1	157.9
CC(=O)[N]C(C)CCC1CC1	CC(=O)[N-]C(C)CCC1CC1	267.2
[CH2]C(=O)NC(C)CCC=O	[CH2-]C(=O)NC(C)CCC=O	161.9
CC(=O)[N]C(C)CCC=O	CC(=O)[N-]C(C)CCC=O	290.5
CC(=O)NC(C)C[CH]C=O	CC(=O)NC(C)C[CH-]C=O	243.0